Calculated vibrations (gas phase, harmonic):

C=C(C)COC(=O)/C=C\COC, C9H14O3:

Vibrational wavenumbers, cm⁻¹: 18, 48, 56, 70, 101, 115, 134, 169, 192, 231, 237, 292, 307, 376, 397, 437, 450, 527, 588, 649, 723, 777, 828, 853, 930, 946, 979, 980, 999, 1008, 1035, 1049, 1061, 1068, 1086, 1172, 1189, 1206, 1236, 1256, 1258, 1264, 1327, 1376, 1398, 1420, 1449, 1461, 1479, 1486, 1492, 1500, 1503, 1508, 1518, 1698, 1713, 1764, 2995, 3000, 3029, 3036, 3051, 3053, 3102, 3116, 3135, 3143, 3147, 3177, 3213, 3236
Zero-point energy: 5.940 eV
Entropy at 298.15 K (vibrations below 60 cm^-1 counted as 60): 495.4 J/(mol K)
Rotational constants (GHz): 3.423, 0.291, 0.279

CN(C)c1ccc(/C=N/O)c([P@](CC(F)(F)F)CS(C)(=O)=O)c1, C13H18F3N2O3PS:

Vibrational wavenumbers, cm⁻¹: 22, 31, 37, 45, 56, 58, 63, 71, 106, 115, 136, 143, 155, 170, 175, 194, 203, 213, 221, 227, 267, 282, 310, 314, 335, 355, 380, 383, 391, 417, 429, 448, 462, 470, 498, 518, 533, 538, 540, 590, 602, 654, 682, 692, 724, 737, 772, 776, 799, 824, 832, 856, 860, 862, 900, 951, 973, 975, 977, 988, 1003, 1073, 1085, 1089, 1102, 1139, 1151, 1155, 1179, 1184, 1205, 1210, 1242, 1258, 1278, 1289, 1300, 1320, 1331, 1345, 1354, 1365, 1393, 1427, 1440, 1451, 1453, 1459, 1464, 1470, 1490, 1497, 1504, 1520, 1532, 1545, 1594, 1648, 1681, 2992, 3015, 3051, 3060, 3076, 3079, 3083, 3116, 3118, 3139, 3150, 3156, 3168, 3174, 3176, 3226, 3271, 3821
Zero-point energy: 8.458 eV
Entropy at 298.15 K (vibrations below 60 cm^-1 counted as 60): 703.3 J/(mol K)
Rotational constants (GHz): 0.258, 0.173, 0.122

CN(C)c1ccc(/C=N\O)c([P@](CC(F)(F)F)CS(C)(=O)=O)c1, C13H18F3N2O3PS:

Vibrational wavenumbers, cm⁻¹: 23, 32, 34, 49, 53, 56, 65, 72, 78, 109, 132, 138, 162, 169, 172, 183, 201, 206, 214, 239, 271, 298, 311, 327, 349, 351, 369, 381, 387, 415, 444, 452, 472, 492, 518, 525, 541, 545, 584, 612, 653, 660, 666, 706, 712, 732, 754, 786, 818, 821, 839, 856, 861, 873, 883, 897, 932, 965, 976, 983, 990, 1076, 1082, 1090, 1136, 1141, 1152, 1156, 1180, 1188, 1206, 1222, 1245, 1264, 1281, 1300, 1315, 1328, 1337, 1343, 1353, 1361, 1383, 1397, 1411, 1444, 1453, 1459, 1460, 1474, 1489, 1496, 1502, 1521, 1530, 1545, 1591, 1646, 1688, 2993, 3001, 3057, 3063, 3069, 3081, 3082, 3119, 3139, 3140, 3150, 3164, 3165, 3189, 3206, 3225, 3246, 3834
Zero-point energy: 8.466 eV
Entropy at 298.15 K (vibrations below 60 cm^-1 counted as 60): 703.9 J/(mol K)
Rotational constants (GHz): 0.252, 0.172, 0.145

C=Cc1nccnc1Cc1coc(CCc2cnsc2)n1, C15H14N4OS:

Vibrational wavenumbers, cm⁻¹: 14, 26, 34, 48, 53, 64, 89, 108, 126, 156, 201, 230, 251, 295, 312, 326, 355, 386, 451, 463, 486, 500, 510, 565, 591, 616, 640, 666, 668, 681, 704, 724, 739, 759, 767, 803, 809, 848, 870, 876, 901, 906, 924, 945, 948, 958, 970, 987, 1003, 1010, 1018, 1044, 1048, 1103, 1132, 1134, 1152, 1166, 1176, 1222, 1227, 1236, 1247, 1269, 1284, 1306, 1334, 1339, 1350, 1363, 1384, 1403, 1415, 1424, 1460, 1479, 1486, 1494, 1496, 1573, 1582, 1600, 1627, 1640, 1674, 3056, 3061, 3062, 3106, 3108, 3128, 3158, 3176, 3188, 3188, 3194, 3230, 3256, 3294
Zero-point energy: 7.343 eV
Entropy at 298.15 K (vibrations below 60 cm^-1 counted as 60): 582.6 J/(mol K)
Rotational constants (GHz): 0.514, 0.191, 0.151